# Geometry and vibrations, computed (isolated molecules, Å, at the energy minimum)

## CC#CCC(=O)C(=O)CC(C)C, C10H14O2

Vibrational wavenumbers, cm⁻¹: 21, 32, 45, 61, 73, 81, 138, 182, 219, 234, 240, 276, 313, 348, 362, 366, 403, 430, 506, 523, 555, 700, 716, 797, 860, 916, 936, 939, 968, 983, 1044, 1057, 1059, 1139, 1148, 1167, 1201, 1213, 1248, 1292, 1308, 1331, 1371, 1382, 1409, 1420, 1426, 1458, 1469, 1490, 1491, 1495, 1502, 1512, 1517, 1761, 1771, 2320, 3026, 3028, 3032, 3048, 3056, 3068, 3101, 3107, 3113, 3116, 3119, 3122, 3127, 3131
Zero-point energy: 136.4 kcal/mol
Entropy at 298.15 K (vibrations below 60 cm^-1 counted as 60): 506.4 J/(mol K)
Rotational constants (GHz): 0.980, 0.737, 0.536

26
CC#CCC(=O)C(=O)CC(C)C C10H14O2
C -2.2320 1.8569 -0.0044
H 2.6847 -0.2992 -2.3482
C 2.5995 -0.8137 -1.3915
C 1.5791 1.2085 -0.3331
H -1.6284 -2.4911 1.3833
H -3.2522 -2.1944 2.0048
O -0.7015 2.1830 -1.8338
H 3.5266 -0.6571 -0.8376
H -3.0268 -2.6901 0.3262
C 1.2575 -1.0632 0.7162
H 2.1517 -0.9443 1.3308
H 2.4114 1.3834 0.3484
O 0.2294 2.1412 1.4295
C -2.5018 -0.6907 0.7349
C -0.8689 1.9608 -0.6589
H 0.4038 -0.7104 1.2948
C -2.6095 -2.0905 1.1328
C 1.4107 -0.2976 -0.5924
H 0.5055 -0.4401 -1.1902
H 2.5016 -1.8814 -1.5860
H 1.7662 1.7171 -1.2796
C -2.4257 0.4708 0.4196
C 0.3401 1.7886 0.2765
H -2.9844 2.1637 -0.7272
H 1.1221 -2.1275 0.5225
H -2.2587 2.5173 0.8625

## CC#CCC(=O)C(=O)CC(F)(F)F, C8H7F3O2

Vibrational wavenumbers, cm⁻¹: 28, 32, 32, 52, 68, 79, 124, 181, 214, 222, 308, 322, 365, 376, 395, 480, 505, 534, 545, 574, 630, 722, 732, 808, 871, 932, 963, 1045, 1057, 1060, 1132, 1168, 1188, 1213, 1279, 1296, 1310, 1336, 1367, 1420, 1457, 1464, 1491, 1492, 1774, 1777, 2323, 3051, 3060, 3095, 3126, 3128, 3129, 3167
Zero-point energy: 86.5 kcal/mol
Entropy at 298.15 K (vibrations below 60 cm^-1 counted as 60): 498.7 J/(mol K)
Rotational constants (GHz): 0.911, 0.700, 0.514

20
CC#CCC(=O)C(=O)CC(F)(F)F C8H7F3O2
H 0.1142 3.9030 -0.3677
H -1.5161 3.5931 0.2359
O 1.0139 -1.9426 -1.6955
C -0.6824 0.9697 -1.4186
C -0.7029 -0.3034 -2.1368
C 0.4897 -1.9681 1.1670
H 1.2520 -2.6269 0.7561
F 1.8694 -0.0995 0.7563
C -0.5293 3.1572 0.0946
C -0.5063 -1.6002 0.0885
O -1.6995 -1.5986 0.2662
H -0.2271 -0.2326 -3.1120
C -0.6085 1.9584 -0.7326
C 1.1898 -0.7456 1.7088
H -0.0381 -2.4492 1.9852
H -1.7312 -0.6474 -2.2593
C 0.0518 -1.3234 -1.3136
H -0.1203 2.9107 1.0729
F 0.3236 0.1250 2.2377
F 2.0571 -1.0798 2.6667